Geometry and vibrations (calculated, isolated molecules, Å, at the energy minimum):

**N#Cc1ccc(-c2ccc(B(O)O)s2)cc1, C11H8BNO2S**

Vibrational wavenumbers, cm⁻¹: 32, 36, 51, 66, 96, 129, 178, 186, 226, 287, 354, 357, 406, 415, 449, 482, 504, 520, 550, 554, 580, 590, 601, 652, 673, 691, 738, 769, 787, 816, 850, 856, 903, 969, 977, 989, 990, 1026, 1038, 1056, 1101, 1133, 1200, 1227, 1233, 1269, 1304, 1334, 1345, 1385, 1430, 1441, 1496, 1547, 1576, 1603, 1657, 2279, 3187, 3188, 3196, 3211, 3212, 3219, 3864, 3894
Zero-point energy: 448.4 kJ/mol
Entropy at 298.15 K (vibrations below 60 cm^-1 counted as 60): 502.7 J/(mol K)
Rotational constants (GHz): 2.016, 0.183, 0.169

24
N#Cc1ccc(-c2ccc(B(O)O)s2)cc1
N 0.404 -1.472 6.280
C 0.311 -1.188 5.161
C 0.193 -0.832 3.777
C -0.390 0.385 3.416
C -0.496 0.729 2.079
C -0.038 -0.135 1.077
C -0.172 0.235 -0.333
C -1.059 1.129 -0.891
C -0.914 1.231 -2.292
C 0.075 0.424 -2.810
B 0.529 0.245 -4.284
O 1.517 -0.650 -4.545
O -0.018 0.939 -5.325
S 0.826 -0.461 -1.545
C 0.543 -1.351 1.453
C 0.663 -1.699 2.789
H -0.746 1.055 4.184
H -0.925 1.683 1.810
H -1.798 1.669 -0.319
H -1.533 1.878 -2.899
H 1.730 -0.692 -5.480
H -0.705 1.553 -5.066
H 0.890 -2.037 0.693
H 1.112 -2.640 3.071

**N#Cc1ccc(-c2ccc(C3CC3)s2)cc1, C14H11NS**

Vibrational wavenumbers, cm⁻¹: 27, 37, 48, 74, 100, 142, 170, 194, 233, 284, 342, 375, 406, 437, 456, 505, 544, 552, 567, 590, 620, 652, 696, 737, 757, 785, 796, 817, 836, 849, 855, 894, 902, 939, 973, 978, 988, 1038, 1053, 1060, 1079, 1084, 1130, 1132, 1168, 1199, 1205, 1225, 1228, 1236, 1290, 1304, 1336, 1363, 1398, 1440, 1472, 1509, 1516, 1554, 1590, 1604, 1656, 2278, 3150, 3154, 3158, 3186, 3196, 3208, 3210, 3213, 3222, 3239, 3251
Zero-point energy: 547.3 kJ/mol
Entropy at 298.15 K (vibrations below 60 cm^-1 counted as 60): 495.8 J/(mol K)
Rotational constants (GHz): 2.140, 0.187, 0.175

27
N#Cc1ccc(-c2ccc(C3CC3)s2)cc1
N 4.258 -4.720 2.963
C 3.569 -3.903 2.516
C 2.717 -2.889 1.967
C 2.392 -1.764 2.728
C 1.576 -0.782 2.194
C 1.057 -0.905 0.899
C 0.182 0.135 0.357
C -0.589 1.035 1.048
C -1.326 1.902 0.201
C -1.115 1.664 -1.130
C -1.684 2.367 -2.299
C -3.114 2.828 -2.250
C -2.729 1.684 -3.144
S -0.007 0.362 -1.343
C 1.392 -2.037 0.148
C 2.215 -3.020 0.672
H 2.790 -1.661 3.727
H 1.353 0.100 2.777
H -0.648 1.055 2.126
H -1.991 2.675 0.556
H -0.995 3.007 -2.833
H -3.678 2.592 -1.361
H -3.350 3.776 -2.708
H -2.701 1.853 -4.209
H -3.030 0.693 -2.839
H 0.991 -2.156 -0.850
H 2.467 -3.893 0.087